**Vibrations (computed, isolated molecules, harmonic)**

**C[S@@](=O)C1C=COC=C1, C6H8O2S**

Frequencies (harmonic, cm-1): 65, 70, 171, 197, 241, 290, 322, 390, 444, 501, 581, 649, 681, 729, 784, 809, 903, 932, 948, 953, 956, 968, 1024, 1044, 1105, 1121, 1232, 1245, 1298, 1325, 1343, 1400, 1442, 1456, 1465, 1668, 1730, 3038, 3046, 3153, 3161, 3204, 3217, 3238, 3242
Zero-point energy: 82.6 kcal/mol
Entropy at 298.15 K (vibrations below 60 cm^-1 counted as 60): 389.5 J/(mol K)
Rotational constants (GHz): 2.872, 1.027, 0.968

**CSC1C=COC=C1, C6H8OS**

Frequencies (harmonic, cm-1): 74, 90, 161, 232, 239, 338, 465, 473, 594, 646, 708, 746, 779, 802, 906, 941, 946, 948, 981, 988, 1012, 1045, 1123, 1230, 1248, 1301, 1337, 1350, 1397, 1442, 1471, 1493, 1669, 1725, 3043, 3054, 3132, 3148, 3207, 3208, 3236, 3238
Zero-point energy: 80.3 kcal/mol
Entropy at 298.15 K (vibrations below 60 cm^-1 counted as 60): 370.3 J/(mol K)
Rotational constants (GHz): 3.130, 1.340, 1.295